**Bond dissociation enthalpies of CNC(=O)CON=O (calculated, isolated molecules, 298.15 K, some bonds left out, machine-learned potential, ±0.5 kcal/mol)**

bond: radicals formed | bond dissociation enthalpy (kcal/mol)
- N-H: C[N]C(=O)CON=O + [H] | 109.8
- C-N: C[NH] + O=[C]CON=O | 99.6
- C-N: [CH3] + [NH]C(=O)CON=O | 98.2
- C-H: [CH2]NC(=O)CON=O + [H] | 94.0
- C-C: CN[C]=O + [CH2]ON=O | 85.3
- C-O: [CH2]C(=O)NC + [O]N=O | 56.1
- N-O: CNC(=O)C[O] + [N]=O | 40.0